Proton affinities, calculated (gas phase, 298.15 K, ±0.5 kcal/mol)

**Cc1ccncc1S**

ion formed: atom, proton affinity (kcal/mol)
Cc1cc[nH+]cc1S: N, 224.9
Cc1ccncc1[SH2+]: S, 185.1

**Cc1ccncc1[N+](=O)[O-]**

Cc1cc[nH+]cc1[N+](=O)[O-]: N, 212.9

**Cc1cnccc1-c1ccccc1**

Cc1c[nH+]ccc1-c1ccccc1: N, 230.9

**Cc1cnccc1Br**

Cc1c[nH+]ccc1Br: N, 222.5

**Cc1cnccc1C#N**

Cc1c[nH+]ccc1C#N: N, 214.0
Cc1cnccc1C#[NH+]: N, 187.3

**Cc1cnccc1C(C)(C)C**

Cc1c[nH+]ccc1C(C)(C)C: N, 230.8